Torsional energies, calculated (isolated molecules, the rest relaxed at each angle, atoms numbered as in the SMILES, hydrogens last, machine-learned potential, ±0.1 kcal/mol):

FC(F)(F)c1ccc([C@@H]2C=CCC[C@@H]2[SiH3])cc1

F1-C2-C5-C6 angle (degrees): relative energy (kcal/mol)
0: 0.1
60: 0.0
120: 0.1
180: 0.0
240: 0.1
300: 0.0

NCc1ncccc1Cl

N1-C2-C3-N4 angle (degrees): relative energy (kcal/mol)
0: 0.0
60: 0.7
120: 0.9
180: 5.3
240: 0.9
300: 0.7